Calculated geometry and vibrations (isolated molecules, Å, at the energy minimum)

**Oc1cnc(N(CCc2ccccc2)[C@H]2CCCNC2)s1, C16H21N3OS**

Vibrational wavenumbers, cm⁻¹: 12, 29, 45, 60, 69, 77, 88, 111, 114, 156, 172, 204, 229, 268, 303, 326, 345, 354, 361, 369, 403, 411, 440, 457, 497, 509, 517, 536, 559, 592, 621, 628, 706, 711, 728, 741, 758, 770, 779, 802, 825, 862, 866, 884, 890, 925, 942, 954, 969, 989, 1000, 1006, 1019, 1031, 1049, 1052, 1065, 1106, 1126, 1134, 1135, 1149, 1172, 1173, 1179, 1198, 1213, 1232, 1239, 1246, 1273, 1294, 1317, 1321, 1330, 1339, 1346, 1356, 1373, 1375, 1382, 1387, 1393, 1397, 1398, 1441, 1479, 1480, 1483, 1490, 1491, 1498, 1499, 1507, 1533, 1569, 1626, 1631, 1653, 3014, 3024, 3034, 3038, 3042, 3053, 3058, 3071, 3085, 3090, 3101, 3120, 3125, 3159, 3172, 3184, 3193, 3206, 3213, 3502, 3837
Zero-point energy: 9.638 eV
Entropy at 298.15 K (vibrations below 60 cm^-1 counted as 60): 602.9 J/(mol K)
Rotational constants (GHz): 0.359, 0.244, 0.186

42
Oc1cnc(N(CCc2ccccc2)[C@H]2CCCNC2)s1 C16H21N3OS
H -3.2525 1.7757 -2.8446
H 2.1407 -1.5804 -2.3217
C -0.7261 1.1188 -0.7463
C 2.6632 0.4843 -2.5653
H 3.2054 2.5635 -2.5079
N -1.3887 1.6350 -1.9376
H -2.7227 -1.6868 -0.3395
H -0.9834 1.2039 -2.7603
H -2.9575 -0.1263 0.4314
H 0.2982 -2.4859 -0.6735
H 3.3046 2.6407 -0.0355
N -0.2840 -0.9725 0.5938
H -1.0624 1.7211 0.0993
C -3.2054 -0.0658 -1.7047
C -2.5354 -0.6170 -0.4483
H 2.5972 -2.7095 0.0423
N 0.2022 -1.2610 2.8649
C -2.8275 1.3974 -1.9151
H -1.1639 0.7619 5.9111
H -4.2896 -0.1705 -1.6328
H 2.7941 0.6158 1.2869
C 0.5574 -2.1321 0.3236
C 2.9930 1.6770 -1.9275
H -0.6534 -0.8802 -1.4008
H 0.3484 1.2635 -0.8437
H -2.8831 -0.6459 -2.5750
C -0.9184 0.3622 4.0759
H 2.3282 -1.6667 1.4365
O -1.4134 1.1500 5.0690
H 2.6272 0.4409 -3.6454
C 2.7671 0.5777 0.2052
S -1.3969 0.7296 2.4492
C -1.0279 -0.3680 -0.5114
C 2.0582 -1.8269 0.3947
H 0.3553 -1.1220 4.9881
H 0.3232 -2.9202 1.0400
C 2.4309 -0.6212 -0.4210
C -0.4113 -0.6244 1.9063
C 3.0502 1.7188 -0.5395
C -0.0853 -0.6995 4.0979
C 2.3884 -0.6544 -1.8163
H -3.2446 1.9992 -1.1023

**Oc1cnc(/N=C/C2CCCCC2)nc1, C11H15N3O**

Vibrational wavenumbers, cm⁻¹: 29, 44, 60, 90, 140, 189, 211, 233, 294, 298, 338, 378, 402, 429, 436, 440, 476, 529, 532, 550, 659, 676, 785, 799, 809, 834, 861, 882, 895, 912, 932, 940, 963, 982, 992, 1050, 1052, 1069, 1080, 1103, 1132, 1170, 1175, 1218, 1248, 1265, 1277, 1290, 1299, 1309, 1314, 1321, 1339, 1366, 1376, 1387, 1388, 1400, 1416, 1444, 1479, 1486, 1491, 1492, 1497, 1510, 1612, 1645, 1708, 2982, 3015, 3018, 3021, 3023, 3039, 3041, 3070, 3075, 3076, 3081, 3096, 3141, 3182, 3838
Zero-point energy: 6.889 eV
Entropy at 298.15 K (vibrations below 60 cm^-1 counted as 60): 481.0 J/(mol K)
Rotational constants (GHz): 2.288, 0.219, 0.205

30
Oc1cnc(/N=C/C2CCCCC2)nc1 C11H15N3O
C 2.0240 -1.0113 0.4230
H 2.8014 0.3016 -3.2005
H 4.0607 -0.3378 0.3082
H 1.4238 -1.8566 0.0728
H -3.8046 -0.8868 2.9953
H 3.3950 1.1112 -1.7621
C 1.3817 0.3740 -1.5793
H 3.8828 -2.0814 0.2076
H -5.1511 1.9830 0.1182
C 1.3630 0.2872 -0.0597
C -4.3969 1.3290 0.5448
C 3.4447 -1.1363 -0.1166
N -3.2117 1.3066 -0.0573
C 2.8061 0.2569 -2.1107
C -4.6777 0.5516 1.6592
C -2.2871 0.5110 0.4816
C 3.4674 -1.0334 -1.6377
N -2.4536 -0.2721 1.5533
H 0.7671 -0.4346 -1.9828
C -3.6496 -0.2515 2.1328
H 1.9498 1.1197 0.3519
H -6.4861 1.1249 1.8544
N -1.0518 0.4854 -0.1885
H 2.9285 -1.8862 -2.0616
H -0.0728 0.3653 1.6221
H 2.0236 -1.0497 1.5143
H 4.4932 -1.0924 -2.0043
O -5.8793 0.5259 2.2951
H 0.9150 1.3037 -1.9034
C -0.0053 0.3931 0.5298